Calculated conformers (gas phase, atoms numbered as in the SMILES, hydrogens last, machine-learned potential, ±0.1 kcal/mol)

NC[C@@H]1CC[C@H](C(N)=O)[C@H]([N+](=O)[O-])C1:

conformer,shape,ΔE (kcal/mol)
1,H15-N1-C2-C3 72°; N1-C2-C3-C4 -174°; C5-C6-C7-N8 152°; C6-C7-N8-H25 9°; C6-C10-N11-O12 -121°; C2 on C3 equatorial; C7 on C6 axial; N11 on C10 equatorial,0.00
2,H15-N1-C2-C3 -64°; N1-C2-C3-C4 -175°; C5-C6-C7-N8 152°; C6-C7-N8-H25 173°; C6-C10-N11-O12 57°; C2 on C3 equatorial; C7 on C6 axial; N11 on C10 equatorial,0.45
3,H15-N1-C2-C3 -72°; N1-C2-C3-C4 -63°; C5-C6-C7-N8 150°; C6-C7-N8-H25 172°; C6-C10-N11-O12 -121°; C2 on C3 equatorial; C7 on C6 axial; N11 on C10 equatorial,0.47
4,H15-N1-C2-C3 167°; N1-C2-C3-C4 -176°; C5-C6-C7-N8 98°; C6-C7-N8-H25 27°; C6-C10-N11-O12 -170°; C2 on C3 equatorial; C7 on C6 axial; N11 on C10 equatorial,0.72
5,H15-N1-C2-C3 169°; N1-C2-C3-C4 -64°; C5-C6-C7-N8 96°; C6-C7-N8-H25 173°; C6-C10-N11-O12 12°; C2 on C3 equatorial; C7 on C6 axial; N11 on C10 equatorial,0.84

C1CC[C@@H]2OCC[C@]23CCCN[C@H]3C1:

conformer,shape,ΔE (kcal/mol)
1,C7 on C8 axial; C4 on C8 equatorial; C14 on C13 equatorial,0.00
2,differs in other angles,4.94